Calculated geometry (isolated molecules, Å, at the energy minimum)

COC(=O)CC(=O)/N=C/c1ccncc1, C10H10N2O3:

25
COC(=O)CC(=O)/N=C/c1ccncc1
C 0.349 3.572 2.251
C -1.479 1.620 1.761
H -2.230 0.866 1.573
H 0.607 -0.423 -3.911
O 0.670 -2.896 1.462
C 0.805 2.311 1.880
N -0.942 3.880 2.381
C -0.127 1.310 1.629
C 0.051 -2.231 0.670
C 0.332 -0.030 1.241
H 0.234 -1.823 -4.956
C -0.298 -2.709 -0.720
O 1.347 -1.140 -1.517
C 0.452 -1.910 -1.757
N -0.487 -0.970 0.981
H -1.367 -2.614 -0.902
O 0.009 -2.185 -2.987
C 0.705 -1.497 -4.037
H -0.018 -3.756 -0.817
H 1.410 -0.182 1.175
H 1.758 -1.765 -4.026
C -1.828 2.907 2.136
H -2.870 3.179 2.247
H 1.052 4.369 2.453
H 1.865 2.116 1.790

Rotational constants (GHz): 1.087, 0.282, 0.253

CO/C=N/C(=O)CC(C)(C)C, C8H15NO2:

26
CO/C=N/C(=O)CC(C)(C)C
H -2.244 1.662 -2.370
H -1.998 0.437 1.129
C 2.655 -3.013 0.559
H -3.171 1.202 -0.940
H -1.746 2.802 0.404
C -1.020 1.072 -0.685
H -0.774 3.189 -1.020
C 1.523 -1.596 2.021
H 1.122 0.820 -0.985
H 0.005 2.612 0.459
H 1.742 -3.402 0.114
C -2.286 0.965 -1.532
H -2.403 -0.042 -1.934
H 1.395 -1.289 3.056
H -1.411 -0.897 0.111
C 0.053 -0.002 1.362
H 0.132 -0.335 -1.874
O 0.325 0.810 2.221
H 3.407 -3.788 0.646
N 0.898 -1.089 1.035
O 2.400 -2.578 1.899
C -1.176 0.094 0.500
H 3.017 -2.183 -0.042
H 0.236 1.345 -2.418
C -0.872 2.504 -0.177
C 0.191 0.701 -1.539

Rotational constants (GHz): 2.098, 0.556, 0.493

CO/C=N/C(=O)CC(C)C, C7H13NO2:

23
CO/C=N/C(=O)CC(C)C
C 1.189 1.721 0.095
H 1.975 2.159 2.074
H -0.906 -1.981 -2.134
C 1.413 2.652 1.280
H -2.473 -2.988 0.990
H 2.158 1.408 -0.301
O 1.093 -0.662 -1.469
O -1.846 -3.304 -0.962
H 1.964 3.541 0.977
H -0.577 0.706 0.844
H 0.458 2.978 1.697
C 0.425 2.437 -1.012
C 0.449 0.471 0.548
H 0.279 1.790 -1.875
H -0.553 2.759 -0.648
H -2.705 -4.620 0.295
H 0.918 0.038 1.437
N -0.479 -1.681 -0.111
C -1.032 -2.269 -1.094
H -1.083 -4.070 0.809
H 0.964 3.324 -1.343
C -2.035 -3.773 0.379
C 0.404 -0.635 -0.474

Rotational constants (GHz): 3.315, 0.538, 0.503

CO/C=N\C(=O)CC1CCC1, C8H13NO2:

24
CO/C=N\C(=O)CC1CCC1
H -2.057 -3.938 -0.495
H -0.913 -1.171 1.542
C 0.501 -0.475 -1.049
O -1.845 0.037 -1.074
C 1.794 2.463 0.372
H 1.519 3.421 -0.065
H 2.460 2.633 1.214
H -2.555 -0.628 1.126
C 2.242 1.462 -0.716
C 0.775 0.990 -0.813
C -0.974 -0.805 -1.017
C -1.975 -1.407 1.612
C -1.833 -2.912 -0.229
H 0.234 1.590 -1.544
H 2.871 0.679 -0.289
H 0.742 0.825 1.363
H 2.717 1.850 -1.614
N -1.242 -2.171 -1.064
C 0.547 1.579 0.597
H 1.014 -1.094 -0.308
O -2.241 -2.681 1.022
H -0.407 2.059 0.798
H -2.255 -1.508 2.654
H 0.880 -0.797 -2.022

Rotational constants (GHz): 2.311, 0.582, 0.533